# Geometry (calculated, isolated molecules, Å, at the energy minimum)

## Cc1cccc(OS(C)(=O)=O)c1, C8H10O3S

22
Cc1cccc(OS(C)(=O)=O)c1
H -2.731 -0.815 2.012
H 0.713 -0.618 -2.503
H 1.712 1.660 -0.924
C 1.557 -1.302 -2.484
H 2.490 -0.792 -2.701
H -3.357 0.834 1.945
H 1.394 -2.122 -3.179
C -1.325 0.632 1.275
C 0.784 0.129 0.247
O 0.427 -2.643 -0.579
C -0.280 -0.261 1.044
O 1.868 -0.736 0.043
C -0.186 2.279 -0.090
H -0.153 3.268 -0.524
C -1.267 1.901 0.698
H -0.293 -1.255 1.464
O 2.893 -2.728 -0.767
S 1.671 -2.022 -0.884
H -2.076 2.598 0.870
C 0.855 1.389 -0.324
C -2.475 0.233 2.155
H -2.220 0.370 3.206

Rotational constants (GHz): 1.767, 0.526, 0.453

## Cc1cccc(Oc2ccccc2)c1, C13H12O

26
Cc1cccc(Oc2ccccc2)c1
C 2.102 2.357 0.284
H 3.126 0.745 1.261
H -0.689 1.997 -1.605
C 1.037 2.730 -0.533
C 0.347 0.419 -0.617
H -1.822 -4.782 -0.702
C -1.741 -2.433 1.734
H 1.560 -0.996 0.450
O -0.528 -0.503 -1.148
C 2.290 1.025 0.635
C -0.957 -1.536 -0.347
H -2.332 -4.498 1.705
C -1.250 -1.359 1.001
C -1.162 -2.763 -0.965
C -1.661 -3.827 -0.222
H -1.968 -2.298 2.782
H -0.207 4.410 -1.041
H 1.313 4.341 -1.922
H -0.931 -2.866 -2.015
C 0.155 1.745 -0.977
C 0.849 4.161 -0.952
H 1.304 4.841 -0.234
H -1.095 -0.396 1.466
H 2.788 3.112 0.646
C 1.419 0.042 0.185
C -1.948 -3.668 1.130

Rotational constants (GHz): 2.047, 0.346, 0.329